# Geometry (calculated, gas phase, Å, at the energy minimum)

## c1ccc2c(c1)CCC[C@H]1CCOC[C@H]21, C14H18O

Rotational constants (GHz): 1.016, 0.489, 0.355

33
c1ccc2c(c1)CCC[C@H]1CCOC[C@H]21 C14H18O
C 1.700 -1.637 3.031
C 1.323 -2.539 2.050
C 0.865 -2.074 0.821
C 0.764 -0.708 0.536
C 1.147 0.200 1.540
C 1.607 -0.277 2.766
C 1.013 1.684 1.355
C -0.449 2.116 1.228
C -0.998 1.941 -0.178
C -1.069 0.534 -0.775
C -1.649 0.709 -2.187
C -1.563 -0.534 -3.041
O -0.225 -0.988 -3.099
C 0.192 -1.384 -1.812
C 0.281 -0.219 -0.823
H 2.060 -1.982 3.990
H 1.385 -3.603 2.228
H 0.591 -2.809 0.081
H 1.896 0.438 3.525
H 1.470 2.178 2.212
H 1.563 2.017 0.470
H -1.052 1.565 1.953
H -0.531 3.174 1.488
H -2.006 2.364 -0.221
H -0.387 2.550 -0.853
H -1.760 -0.079 -0.183
H -1.091 1.500 -2.695
H -2.686 1.043 -2.110
H -2.201 -1.332 -2.639
H -1.870 -0.331 -4.065
H 1.166 -1.856 -1.930
H -0.514 -2.136 -1.438
H 1.030 0.475 -1.224

## c1ccc2c(c1)CCC[C@H]1NCNCC[C@H]21, C14H20N2

Rotational constants (GHz): 0.952, 0.399, 0.314

36
c1ccc2c(c1)CCC[C@H]1NCNCC[C@H]21 C14H20N2
C -2.575 -3.021 -0.953
C -1.291 -3.426 -0.621
C -0.370 -2.493 -0.157
C -0.704 -1.145 -0.017
C -1.998 -0.734 -0.375
C -2.916 -1.679 -0.830
C -2.391 0.718 -0.349
C -1.627 1.543 -1.388
C -0.200 1.905 -0.991
C 0.771 0.747 -0.723
N 2.144 1.225 -0.547
C 2.441 1.981 0.668
N 3.043 1.184 1.713
C 2.146 0.176 2.255
C 1.454 -0.769 1.267
C 0.311 -0.127 0.473
H -3.304 -3.737 -1.307
H -1.002 -4.463 -0.718
H 0.625 -2.828 0.099
H -3.914 -1.353 -1.096
H -3.460 0.788 -0.549
H -2.229 1.148 0.644
H -1.622 0.995 -2.334
H -2.169 2.474 -1.568
H 0.232 2.520 -1.786
H -0.237 2.537 -0.098
H 0.793 0.102 -1.607
H 2.406 1.764 -1.361
H 1.549 2.452 1.096
H 3.137 2.777 0.406
H 3.854 0.724 1.318
H 2.722 -0.419 2.964
H 1.376 0.694 2.836
H 2.193 -1.212 0.597
H 1.026 -1.580 1.862
H -0.213 0.534 1.175

## c1ccc2c(c1)CCC[C@H]1NCNCC[C@@H]21, C14H20N2

Rotational constants (GHz): 0.956, 0.398, 0.332

36
c1ccc2c(c1)CCC[C@H]1NCNCC[C@@H]21 C14H20N2
C 0.251 3.856 1.387
C 1.360 3.512 0.627
C 1.431 2.246 0.059
C 0.415 1.303 0.227
C -0.707 1.652 0.997
C -0.765 2.925 1.566
C -1.835 0.690 1.263
C -1.401 -0.569 2.016
C -0.726 -1.622 1.146
C 0.612 -1.225 0.517
N 1.273 -2.362 -0.133
C 0.665 -2.885 -1.357
N 1.017 -2.124 -2.533
C 0.192 -0.955 -2.829
C -0.416 -0.220 -1.628
C 0.575 -0.034 -0.465
H 0.175 4.835 1.838
H 2.163 4.220 0.475
H 2.296 1.978 -0.533
H -1.630 3.189 2.162
H -2.589 1.214 1.851
H -2.320 0.401 0.327
H -0.737 -0.281 2.835
H -2.283 -1.023 2.471
H -0.534 -2.505 1.762
H -1.428 -1.944 0.373
H 1.277 -0.923 1.332
H 1.366 -3.116 0.537
H -0.429 -2.946 -1.318
H 1.040 -3.902 -1.469
H 1.988 -1.859 -2.448
H -0.620 -1.252 -3.497
H 0.818 -0.262 -3.392
H -0.763 0.756 -1.972
H -1.306 -0.751 -1.291
H 1.577 -0.016 -0.902

## c1ccc2c(c1)CCC[C@H]2/N=N/[C@H]1CCCCCCN1, C17H25N3

Rotational constants (GHz): 0.738, 0.158, 0.147

45
c1ccc2c(c1)CCC[C@H]2/N=N/[C@H]1CCCCCCN1 C17H25N3
C 4.957 -0.950 -1.861
C 3.862 -0.361 -2.487
C 2.586 -0.606 -2.004
C 2.380 -1.429 -0.894
C 3.477 -2.026 -0.267
C 4.758 -1.776 -0.765
C 3.306 -2.931 0.928
C 1.893 -3.485 1.030
C 0.894 -2.342 0.942
C 0.960 -1.678 -0.427
N 0.266 -0.385 -0.322
N -0.741 -0.314 -1.034
C -1.456 1.001 -0.922
C -2.931 0.664 -0.784
C -3.888 1.841 -0.942
C -3.772 2.973 0.082
C -3.670 2.510 1.544
C -2.253 2.518 2.118
C -1.248 1.570 1.476
N -0.967 1.910 0.075
H 5.958 -0.771 -2.230
H 4.003 0.279 -3.346
H 1.731 -0.158 -2.494
H 5.607 -2.244 -0.283
H 3.533 -2.366 1.838
H 4.037 -3.739 0.874
H 1.714 -4.194 0.218
H 1.768 -4.028 1.967
H -0.126 -2.684 1.119
H 1.125 -1.592 1.703
H 0.437 -2.293 -1.166
H -1.292 1.453 -1.906
H -3.096 0.170 0.175
H -3.157 -0.082 -1.547
H -4.902 1.435 -0.892
H -3.777 2.259 -1.946
H -4.655 3.603 -0.034
H -2.908 3.593 -0.152
H -4.275 3.170 2.167
H -4.110 1.514 1.655
H -2.305 2.278 3.184
H -1.855 3.533 2.041
H -0.312 1.630 2.032
H -1.587 0.535 1.580
H 0.031 1.998 -0.045

## c1ccc2c(c1)CCC[C@H]2/N=N/[C@@H]1CCCCCCN1, C17H25N3

Rotational constants (GHz): 0.569, 0.200, 0.185

45
c1ccc2c(c1)CCC[C@H]2/N=N/[C@@H]1CCCCCCN1 C17H25N3
C 1.997 -2.883 2.569
C 1.015 -1.988 2.986
C 1.028 -0.688 2.505
C 2.015 -0.261 1.614
C 3.002 -1.155 1.192
C 2.977 -2.464 1.682
C 4.099 -0.729 0.248
C 3.730 0.515 -0.547
C 3.225 1.598 0.395
C 1.947 1.159 1.096
N 0.847 1.197 0.109
N -0.155 1.787 0.526
C -1.285 1.790 -0.459
C -2.532 1.458 0.356
C -3.832 1.340 -0.441
C -4.169 -0.028 -1.053
C -3.533 -0.360 -2.409
C -2.202 -1.105 -2.360
C -1.176 -0.464 -1.435
N -1.124 0.986 -1.632
H 1.994 -3.902 2.929
H 0.247 -2.304 3.678
H 0.263 0.014 2.813
H 3.739 -3.160 1.354
H 5.003 -0.526 0.832
H 4.341 -1.557 -0.419
H 2.947 0.274 -1.268
H 4.595 0.870 -1.108
H 3.033 2.529 -0.139
H 3.983 1.808 1.154
H 1.695 1.836 1.916
H -1.349 2.836 -0.774
H -2.628 2.255 1.094
H -2.365 0.544 0.932
H -4.644 1.593 0.244
H -3.847 2.097 -1.229
H -3.944 -0.817 -0.327
H -5.252 -0.051 -1.185
H -3.398 0.568 -2.965
H -4.233 -0.970 -2.984
H -2.363 -2.137 -2.035
H -1.797 -1.156 -3.374
H -0.192 -0.911 -1.586
H -1.438 -0.683 -0.400
H -0.265 1.244 -2.094

## c1ccc2c(c1)CCC[C@H]2S[C@H]1CCS[C@H]2CCO[C@H]2N1, C17H23NOS2

Rotational constants (GHz): 0.546, 0.140, 0.126

44
c1ccc2c(c1)CCC[C@H]2S[C@H]1CCS[C@H]2CCO[C@H]2N1 C17H23NOS2
C 2.645 -4.692 -0.550
C 1.355 -4.340 -0.941
C 0.864 -3.085 -0.620
C 1.638 -2.167 0.098
C 2.932 -2.517 0.492
C 3.418 -3.785 0.157
C 3.802 -1.581 1.294
C 3.317 -0.140 1.245
C 1.823 -0.093 1.523
C 1.047 -0.816 0.428
S 0.979 0.147 -1.128
C -0.251 1.393 -0.675
C -0.143 2.545 -1.668
C -1.360 3.464 -1.612
S -1.880 3.935 0.057
C -2.933 2.556 0.557
C -4.190 2.303 -0.271
C -4.589 0.899 0.174
O -3.409 0.289 0.732
C -2.315 1.159 0.601
N -1.605 0.843 -0.632
H 3.043 -5.665 -0.798
H 0.742 -5.038 -1.494
H -0.132 -2.798 -0.932
H 4.422 -4.055 0.461
H 4.831 -1.655 0.937
H 3.811 -1.921 2.334
H 3.861 0.463 1.972
H 3.508 0.288 0.259
H 1.615 -0.589 2.477
H 1.473 0.936 1.615
H 0.009 -0.961 0.738
H 0.013 1.777 0.316
H 0.769 3.104 -1.455
H -0.061 2.149 -2.684
H -1.145 4.405 -2.117
H -2.206 3.005 -2.117
H -3.217 2.819 1.578
H -3.953 2.315 -1.332
H -4.963 3.042 -0.076
H -4.950 0.282 -0.647
H -5.346 0.920 0.958
H -1.676 1.025 1.484
H -1.588 -0.163 -0.737